# Calculated effects of one substituent (gas phase, 298.15 K, from a machine-learned potential, ±2 kJ/mol)

## Bond dissociation enthalpy

substituent: molecule; product; bond dissociation enthalpy (kJ/mol)
isopropyl: COS(=O)(=O)OCC(C)C; [CH3] + CC(C)COS([O])(=O)=O; 367
vinyl: C=CCOS(=O)(=O)OC; C=CCOS([O])(=O)=O + [CH3]; 367
2-hydroxyethyl: COS(=O)(=O)OCCCO; [CH3] + [O]S(=O)(=O)OCCCO; 368
phenyl: COS(=O)(=O)OCc1ccccc1; [CH3] + [O]S(=O)(=O)OCc1ccccc1; 371
formyl: COS(=O)(=O)OCC=O; [CH3] + [O]S(=O)(=O)OCC=O; 372
trifluoromethyl: COS(=O)(=O)OCC(F)(F)F; [CH3] + [O]S(=O)(=O)OCC(F)(F)F; 374
chloro: COS(=O)(=O)OCCl; [CH3] + [O]S(=O)(=O)OCCl; 377
carboxy: COS(=O)(=O)OCC(=O)O; [CH3] + [O]S(=O)(=O)OCC(=O)O; 377

## Deprotonation enthalpy

substituent: molecule; product; deprotonation enthalpy (kJ/mol)
nitro: CCC(=O)N(C)C[N+](=O)[O-]; C[CH-]C(=O)N(C)C[N+](=O)[O-]; 1518
hydroxymethyl: CCC(=O)N(C)CCO; C[CH-]C(=O)N(C)CCO; 1533
hydroxy: CCC(=O)N(C)CO; C[CH-]C(=O)N(C)CO; 1539
mercapto: CCC(=O)N(C)CS; C[CH-]C(=O)N(C)CS; 1543
methoxycarbonyl: CCC(=O)N(C)CC(=O)OC; C[CH-]C(=O)N(C)CC(=O)OC; 1564
vinyl: C=CCN(C)C(=O)CC; C=CCN(C)C(=O)[CH-]C; 1569
cyclopropyl: CCC(=O)N(C)CC1CC1; C[CH-]C(=O)N(C)CC1CC1; 1570
H: CCC(=O)N(C)C; C[CH-]C(=O)N(C)C; 1576

substituent: molecule; product; deprotonation enthalpy (kJ/mol)
acetamido: COC(=O)CC(O)CNC(C)=O; COC(=O)CC([O-])CNC(C)=O; 1495
formyl: COC(=O)CC(O)CC=O; COC(=O)CC([O-])CC=O; 1511
benzyl: COC(=O)CC(O)CCc1ccccc1; COC(=O)CC([O-])CCc1ccccc1; 1524
phenyl: COC(=O)CC(O)Cc1ccccc1; COC(=O)CC([O-])Cc1ccccc1; 1528
ethynyl: C#CCC(O)CC(=O)OC; C#CCC([O-])CC(=O)OC; 1529
tert-butyl: COC(=O)CC(O)CC(C)(C)C; COC(=O)CC([O-])CC(C)(C)C; 1534
dimethylamino: COC(=O)CC(O)CN(C)C; COC(=O)CC([O-])CN(C)C; 1540
methyl: CCC(O)CC(=O)OC; CCC([O-])CC(=O)OC; 1545